## Reaction energies (calculated, isolated molecules, 298.15 K, ±0.03 eV)

reaction	type	ΔH (eV)
CC(C)(C)C(O)C(=O)OCS + C (methane) → CC (ethane) + CC(C)C(O)C(=O)OCS	exchange of groups with methane	0.165
CC(C)(C)C(O)C(=O)OCS + ClCl (chlorine) → CC(C)(CCl)C(O)C(=O)OCS + Cl (hydrogen chloride)	chlorination of a saturated carbon	-1.251